## Bond dissociation enthalpy by substituent (computed, gas phase, 298.15 K, machine-learned potential, ±0.5 kcal/mol)

| substituent | molecule | product | bond dissociation enthalpy (kcal/mol) |
| --- | --- | --- | --- |
| trimethylsilyl | C[Si](C)(C)CSSCc1cccs1 | C[Si](C)(C)C[S] + [S]Cc1cccs1 | 67.0 |
| H | CSSCc1cccs1 | C[S] + [S]Cc1cccs1 | 67.8 |
| hydroxymethyl | OCCSSCc1cccs1 | OCC[S] + [S]Cc1cccs1 | 68.7 |
| isopropyl | CC(C)CSSCc1cccs1 | CC(C)C[S] + [S]Cc1cccs1 | 68.7 |
| 2-hydroxyethyl | OCCCSSCc1cccs1 | OCCC[S] + [S]Cc1cccs1 | 69.4 |
| phenoxy | c1ccc(OCSSCc2cccs2)cc1 | [S]COc1ccccc1 + [S]Cc1cccs1 | 70.1 |
| 4-chlorophenyl | Clc1ccc(CSSCc2cccs2)cc1 | [S]Cc1ccc(Cl)cc1 + [S]Cc1cccs1 | 71.2 |
| 4-nitrophenyl | O=[N+]([O-])c1ccc(CSSCc2cccs2)cc1 | O=[N+]([O-])c1ccc(C[S])cc1 + [S]Cc1cccs1 | 71.5 |

| substituent | molecule | product | bond dissociation enthalpy (kcal/mol) |
| --- | --- | --- | --- |
| isopropenyl | C=C(C)CNC(=O)C(N)c1cccs1 | C=C(C)[CH]NC(=O)C(N)c1cccs1 + [H] | 82.3 |
| dimethylamino | CN(C)CNC(=O)C(N)c1cccs1 | CN(C)[CH]NC(=O)C(N)c1cccs1 + [H] | 93.3 |
| H | CNC(=O)C(N)c1cccs1 | [CH2]NC(=O)C(N)c1cccs1 + [H] | 93.8 |
| chloro | NC(C(=O)NCCl)c1cccs1 | NC(C(=O)N[CH]Cl)c1cccs1 + [H] | 95.0 |
| tert-butyl | CC(C)(C)CNC(=O)C(N)c1cccs1 | CC(C)(C)[CH]NC(=O)C(N)c1cccs1 + [H] | 96.5 |
| phenoxy | NC(C(=O)NCOc1ccccc1)c1cccs1 | NC(C(=O)N[CH]Oc1ccccc1)c1cccs1 + [H] | 97.5 |